Conformers, computed (isolated molecules, atoms numbered as in the SMILES, hydrogens last, from a machine-learned potential, ±0.4 kJ/mol):

C=C[C@@]12CCOC[C@@]1(F)CC[C@@H](NC(=O)Nc1ccncc1)C2

| conformer | shape | ΔE (kJ/mol) |
| --- | --- | --- |
| 1 | C1-C2-C3-C4 64°; C11-C12-N13-C14 -81°; C12-N13-C14-O15 5°; N13-C14-N16-C17 179°; C14-N16-C17-C18 -4° | 0.00 |
| 2 | C1-C2-C3-C4 92°; C11-C12-N13-C14 -159°; C12-N13-C14-O15 11°; N13-C14-N16-C17 180°; C14-N16-C17-C18 -5° | 2.50 |
| 3 | C1-C2-C3-C4 114°; C11-C12-N13-C14 -77°; C12-N13-C14-O15 -9°; N13-C14-N16-C17 177°; C14-N16-C17-C18 9° | 9.98 |
| 4 | C1-C2-C3-C4 111°; C11-C12-N13-C14 -167°; C12-N13-C14-O15 8°; N13-C14-N16-C17 178°; C14-N16-C17-C18 176° | 10.70 |
| 5 | C1-C2-C3-C4 20°; C11-C12-N13-C14 -173°; C12-N13-C14-O15 -158°; N13-C14-N16-C17 180°; C14-N16-C17-C18 0° | 11.51 |

C=C[C@@]12CCOC[C@@]1(F)CC[C@H](NC(=O)Nc1ccncc1)C2

| conformer | shape | ΔE (kJ/mol) |
| --- | --- | --- |
| 1 | C1-C2-C3-C4 103°; C11-C12-N13-C14 163°; C12-N13-C14-O15 -10°; N13-C14-N16-C17 -179°; C14-N16-C17-C18 3°; C2 on C3 axial; C23 on C3 equatorial; F9 on C8 axial; C10 on C8 equatorial; C2 on C3 axial; C4 on C3 equatorial; C7 on C8 equatorial; F9 on C8 axial; N13 on C12 equatorial | 0.00 |
| 2 | C1-C2-C3-C4 103°; C11-C12-N13-C14 163°; C12-N13-C14-O15 -8°; N13-C14-N16-C17 -178°; C14-N16-C17-C18 12°; C2 on C3 axial; C23 on C3 equatorial; F9 on C8 axial; C10 on C8 equatorial; C2 on C3 axial; C4 on C3 equatorial; C7 on C8 equatorial; F9 on C8 axial; N13 on C12 equatorial | 0.24 |
| 3 | C1-C2-C3-C4 65°; C11-C12-N13-C14 172°; C12-N13-C14-O15 161°; N13-C14-N16-C17 178°; C14-N16-C17-C18 -2°; C2 on C3 axial; C23 on C3 equatorial; F9 on C8 axial; C10 on C8 equatorial; C2 on C3 axial; C4 on C3 equatorial; C7 on C8 equatorial; F9 on C8 axial; N13 on C12 equatorial | 5.99 |
| 4 | C1-C2-C3-C4 25°; C11-C12-N13-C14 75°; C12-N13-C14-O15 10°; N13-C14-N16-C17 180°; C14-N16-C17-C18 -6°; C2 on C3 axial; C23 on C3 equatorial; F9 on C8 axial; C10 on C8 equatorial; C2 on C3 axial; C4 on C3 equatorial; C7 on C8 equatorial; F9 on C8 axial; N13 on C12 equatorial | 6.28 |
| 5 | C1-C2-C3-C4 -115°; C11-C12-N13-C14 76°; C12-N13-C14-O15 9°; N13-C14-N16-C17 -179°; C14-N16-C17-C18 170°; C2 on C3 axial; C23 on C3 equatorial; F9 on C8 axial; C10 on C8 equatorial; C2 on C3 axial; C4 on C3 equatorial; C7 on C8 equatorial; F9 on C8 axial; N13 on C12 equatorial | 10.21 |

C=C[C@@]12CCOC[C@]1(F)CC[C@@H](NC(=O)Nc1ccncc1)C2

| conformer | shape | ΔE (kJ/mol) |
| --- | --- | --- |
| 1 | C1-C2-C3-C4 116°; C11-C12-N13-C14 -79°; C12-N13-C14-O15 -9°; N13-C14-N16-C17 176°; C14-N16-C17-C18 -172° | 0.00 |
| 2 | C1-C2-C3-C4 46°; C11-C12-N13-C14 -75°; C12-N13-C14-O15 -9°; N13-C14-N16-C17 179°; C14-N16-C17-C18 -171° | 0.09 |
| 3 | C1-C2-C3-C4 77°; C11-C12-N13-C14 -163°; C12-N13-C14-O15 11°; N13-C14-N16-C17 -178°; C14-N16-C17-C18 -6° | 0.14 |
| 4 | C1-C2-C3-C4 165°; C11-C12-N13-C14 -76°; C12-N13-C14-O15 -9°; N13-C14-N16-C17 179°; C14-N16-C17-C18 -173° | 2.90 |
| 5 | C1-C2-C3-C4 112°; C11-C12-N13-C14 -75°; C12-N13-C14-O15 -9°; N13-C14-N16-C17 180°; C14-N16-C17-C18 -170° | 4.75 |

N[C@@H](c1nnon1)[C@@H]1CCCNC1

| conformer | shape | ΔE (kJ/mol) |
| --- | --- | --- |
| 1 | H14-N1-C2-C3 -59°; N1-C2-C3-N4 60°; N1-C2-C8-C9 -179°; C2 on C8 equatorial | 0.00 |
| 2 | H14-N1-C2-C3 63°; N1-C2-C3-N4 45°; N1-C2-C8-C9 -62°; C2 on C8 equatorial | 5.55 |
| 3 | H14-N1-C2-C3 170°; N1-C2-C3-N4 60°; N1-C2-C8-C9 -177°; C2 on C8 equatorial | 6.22 |
| 4 | H14-N1-C2-C3 68°; N1-C2-C3-N4 40°; N1-C2-C8-C9 64°; C2 on C8 equatorial | 6.43 |
| 5 | H14-N1-C2-C3 -62°; N1-C2-C3-N4 46°; N1-C2-C8-C9 -60°; C2 on C8 equatorial | 8.54 |

N[C@@H](c1nnon1)[C@H]1CCCNC1

| conformer | shape | ΔE (kJ/mol) |
| --- | --- | --- |
| 1 | H14-N1-C2-C3 -58°; N1-C2-C3-N4 57°; N1-C2-C8-C9 58°; C2 on C8 equatorial | 0.00 |
| 2 | H14-N1-C2-C3 -53°; N1-C2-C3-N4 -172°; N1-C2-C8-C9 -57°; C2 on C8 equatorial | 2.58 |
| 3 | H14-N1-C2-C3 67°; N1-C2-C3-N4 38°; N1-C2-C8-C9 -57°; C2 on C8 equatorial | 6.33 |
| 4 | H14-N1-C2-C3 64°; N1-C2-C3-N4 44°; N1-C2-C8-C9 172°; C2 on C8 equatorial | 6.72 |
| 5 | H14-N1-C2-C3 -69°; N1-C2-C3-N4 62°; N1-C2-C8-C9 59°; C2 on C8 equatorial | 7.81 |

CC[C@H]1CC[C@@H]([N+](=O)[O-])CC1

| conformer | shape | ΔE (kJ/mol) |
| --- | --- | --- |
| 1 | C1-C2-C3-C4 63°; C5-C6-N7-O8 -120°; C2 on C3 equatorial; N7 on C6 axial | 0.00 |
| 2 | C1-C2-C3-C4 -63°; C5-C6-N7-O8 62°; C2 on C3 equatorial; N7 on C6 axial | 3.14 |
| 3 | C1-C2-C3-C4 -65°; C5-C6-N7-O8 62°; C2 on C3 axial; N7 on C6 equatorial | 14.23 |
| 4 | C1-C2-C3-C4 179°; C5-C6-N7-O8 70° | 15.79 |
| 5 | C1-C2-C3-C4 60°; C5-C6-N7-O8 56° | 16.54 |